Bond dissociation enthalpies (calculated, gas phase, 298.15 K, some bonds left out, from a machine-learned potential, ±0.5 kcal/mol)

**CC(C)C1CNCC1C(C)(C)C**

| bond | radicals formed | bond dissociation enthalpy (kcal/mol) |
| --- | --- | --- |
| C-C | [CH3] + C[CH]C1CNCC1C(C)(C)C | 87.3 |
| C-C | C[CH]C + CC(C)(C)C1[CH]CNC1 | 83.9 |
| C-C | CC(C)C1[CH]CNC1 + C[C](C)C | 82.0 |
| C-C | C[C](C)C1CNCC1C(C)C + [CH3] | 85.5 |
| C-H | [CH2]C(C)C1CNCC1C(C)(C)C + [H] | 101.0 |
| C-H | C[C](C)C1CNCC1C(C)(C)C + [H] | 96.1 |
| C-H | CC(C)[C]1CNCC1C(C)(C)C + [H] | 95.3 |
| C-H | CC(C)C1[CH]NCC1C(C)(C)C + [H] | 90.5 |
| N-H | CC(C)C1C[N]CC1C(C)(C)C + [H] | 92.0 |
| C-H | CC(C)C1CN[CH]C1C(C)(C)C + [H] | 89.4 |
| C-H | CC(C)C1CNC[C]1C(C)(C)C + [H] | 95.5 |
| C-H | [CH2]C(C)(C)C1CNCC1C(C)C + [H] | 102.2 |

**CC(C)C1CNCOC1**

| bond | radicals formed | bond dissociation enthalpy (kcal/mol) |
| --- | --- | --- |
| C-C | [CH3] + C[CH]C1CNCOC1 | 86.9 |
| C-C | C[CH]C + [CH]1CNCOC1 | 87.7 |
| C-H | C[C](C)C1CNCOC1 + [H] | 96.6 |
| C-H | CC(C)[C]1CNCOC1 + [H] | 99.2 |
| C-H | CC(C)C1[CH]NCOC1 + [H] | 96.0 |
| N-H | CC(C)C1C[N]COC1 + [H] | 98.6 |
| C-H | CC(C)C1CN[CH]OC1 + [H] | 94.9 |
| C-H | CC(C)C1[CH]OCNC1 + [H] | 95.8 |

**CC(C)C1CNc2csnc2C(C)C1[N+](=O)[O-]**

| bond | radicals formed | bond dissociation enthalpy (kcal/mol) |
| --- | --- | --- |
| C-C | [CH3] + C[CH]C1CNc2csnc2C(C)C1[N+](=O)[O-] | 87.0 |
| C-C | C[CH]C + CC1c2nscc2NC[CH]C1[N+](=O)[O-] | 86.4 |
| C-C | CC(C)C1CNc2csnc2[CH]C1[N+](=O)[O-] + [CH3] | 79.9 |
| C-H | [CH2]C(C)C1CNc2csnc2C(C)C1[N+](=O)[O-] + [H] | 102.5 |
| C-H | C[C](C)C1CNc2csnc2C(C)C1[N+](=O)[O-] + [H] | 94.9 |
| C-H | CC(C)[C]1CNc2csnc2C(C)C1[N+](=O)[O-] + [H] | 95.8 |
| C-H | CC(C)C1[CH]Nc2csnc2C(C)C1[N+](=O)[O-] + [H] | 89.7 |
| N-H | CC(C)C1C[N]c2csnc2C(C)C1[N+](=O)[O-] + [H] | 87.4 |
| C-H | CC(C)C1CNc2[c]snc2C(C)C1[N+](=O)[O-] + [H] | 116.7 |
| C-H | C[C]1c2nscc2NCC(C(C)C)C1[N+](=O)[O-] + [H] | 89.6 |
| C-H | [CH2]C1c2nscc2NCC(C(C)C)C1[N+](=O)[O-] + [H] | 102.7 |
| C-H | CC1[C]([N+](=O)[O-])C(C(C)C)CNc2csnc21 + [H] | 93.3 |